Computed geometry (isolated molecules, Å, at the energy minimum)

C=C[C@H]1C[C@H]2CCN[C@@H](C[C@H](F)Cn3nccn3)[C@@H]2O1, C14H21FN4O:

Rotational constants (GHz): 0.489, 0.255, 0.193

41
C=C[C@H]1C[C@H]2CCN[C@@H](C[C@H](F)Cn3nccn3)[C@@H]2O1
C -1.8560 1.8094 1.9714
C -0.9173 1.4299 2.8356
C 0.4169 0.8641 2.4575
C 0.6640 -0.5411 3.0670
C 1.3277 -1.2744 1.9112
C 1.2871 -2.7849 1.8018
C 1.8552 -3.1609 0.4237
N 1.2400 -2.4756 -0.7117
C 1.2167 -1.0179 -0.5737
C 0.5562 -0.3453 -1.7712
C -0.9502 -0.4314 -1.8105
F -1.3527 -1.7641 -1.9576
C -1.5630 0.3281 -2.9770
N -1.3705 1.7499 -2.8050
N -2.0041 2.4243 -1.8570
C -1.4862 3.6506 -1.9474
C -0.5329 3.6555 -2.9675
N -0.4702 2.4319 -3.4967
C 0.5745 -0.6631 0.7510
O 0.5495 0.7254 1.0330
H -2.8031 2.1946 2.3207
H -1.6941 1.7506 0.9041
H -1.0938 1.5140 3.9034
H 1.2032 1.5519 2.7798
H 1.2712 -0.4912 3.9690
H -0.2878 -1.0141 3.3161
H 2.3683 -0.9397 1.8303
H 0.2548 -3.1367 1.8883
H 1.8681 -3.2669 2.5907
H 1.7691 -4.2330 0.2514
H 2.9218 -2.9188 0.4119
H 0.2976 -2.8146 -0.8603
H 2.2580 -0.6815 -0.5403
H 0.8147 0.7151 -1.7535
H 0.9629 -0.7727 -2.6899
H -1.3952 -0.0660 -0.8849
H -2.6298 0.1231 -3.0228
H -1.0902 0.0517 -3.9152
H -1.8169 4.4389 -1.2965
H 0.0885 4.4491 -3.3389
H -0.4520 -1.0644 0.7593

C=C[C@H]1C[C@H]2CO[C@H](CS[C@H]3C[C@H]4CCCC[C@@H]4CCO3)[C@@H]2N1, C19H31NO2S:

Rotational constants (GHz): 0.416, 0.137, 0.117

54
C=C[C@H]1C[C@H]2CO[C@H](CS[C@H]3C[C@H]4CCCC[C@@H]4CCO3)[C@@H]2N1
C -3.0829 1.3605 1.5848
C -3.2824 0.3609 2.4425
C -2.6538 -1.0027 2.3951
C -3.7393 -2.1034 2.1254
C -3.0272 -2.9859 1.1199
C -3.6094 -3.8261 0.0154
O -2.5195 -3.9042 -0.9237
C -1.5805 -2.8116 -0.7329
C -0.2293 -3.3714 -0.3006
S 1.2095 -2.5533 -1.0301
C 1.1267 -0.9032 -0.2764
C 2.4757 -0.2321 -0.5041
C 2.4999 1.2788 -0.2475
C 3.9173 1.6735 0.1791
C 4.0825 3.1692 0.4048
C 3.6961 3.9416 -0.8480
C 2.2757 3.5873 -1.2619
C 2.0714 2.0870 -1.4837
C 0.6248 1.8624 -1.9228
C 0.1588 0.4244 -2.0250
O 0.0229 -0.1442 -0.7273
C -2.2902 -1.9481 0.3023
N -1.6257 -1.1895 1.3438
H -3.6018 2.3003 1.7023
H -2.4057 1.2774 0.7441
H -3.9776 0.5074 3.2638
H -2.1935 -1.1882 3.3693
H -4.6241 -1.6483 1.6766
H -4.0377 -2.6090 3.0411
H -2.2711 -3.5819 1.6388
H -3.8721 -4.8441 0.2943
H -4.4759 -3.3439 -0.4481
H -1.4733 -2.3102 -1.6942
H -0.1306 -3.3738 0.7847
H -0.1625 -4.3982 -0.6582
H 0.9392 -1.0395 0.7877
H 2.8279 -0.4262 -1.5223
H 3.1855 -0.7300 0.1589
H 1.8128 1.5151 0.5751
H 4.6163 1.3494 -0.6006
H 4.1818 1.1211 1.0833
H 3.4401 3.4834 1.2331
H 5.1095 3.3935 0.6962
H 4.3875 3.6887 -1.6574
H 3.7821 5.0161 -0.6798
H 1.5847 3.9148 -0.4773
H 1.9940 4.1260 -2.1696
H 2.7319 1.7720 -2.3035
H 0.4785 2.3466 -2.8928
H -0.0419 2.3678 -1.2172
H 0.8201 -0.1899 -2.6408
H -0.8331 0.3882 -2.4766
H -3.0379 -1.3456 -0.2368
H -1.2740 -0.3088 0.9968

C=C[C@H]1C[C@H]2CO[C@H](CS[C@H]3C[C@@H]4CCCC[C@@H]4CCO3)[C@@H]2N1, C19H31NO2S:

Rotational constants (GHz): 0.718, 0.088, 0.088

54
C=C[C@H]1C[C@H]2CO[C@H](CS[C@H]3C[C@@H]4CCCC[C@@H]4CCO3)[C@@H]2N1
C 2.0623 4.1809 6.1118
C 1.6467 4.1328 4.8466
C 0.4672 3.3430 4.3816
C -0.5713 4.2080 3.6073
C -1.0253 3.2308 2.5422
C -1.5981 3.4976 1.1740
O -1.2045 2.3309 0.4199
C -0.1233 1.6269 1.0746
C -0.5806 0.2864 1.6223
S -1.2384 -0.8423 0.3733
C 0.3269 -1.5748 -0.2147
C 0.0165 -2.7984 -1.0725
C -0.8331 -2.5066 -2.3168
C -1.7541 -3.6773 -2.6737
C -0.9991 -4.8687 -3.2494
C -0.2327 -4.4443 -4.4958
C 0.7190 -3.3017 -4.1669
C 0.0125 -2.1005 -3.5345
C 1.0474 -1.0023 -3.2368
C 0.7643 -0.0804 -2.0599
O 1.1905 -0.6400 -0.8185
C 0.3000 2.6178 2.1502
N 0.8610 2.2460 3.4359
H 1.5417 3.6364 6.8887
H 2.9240 4.7638 6.4026
H 2.1852 4.6824 4.0794
H -0.0117 2.8880 5.2512
H -1.3545 4.5703 4.2696
H -0.0786 5.0701 3.1515
H -1.6221 2.4497 3.0202
H -2.6831 3.5620 1.1342
H -1.1677 4.3965 0.7214
H 0.6523 1.4592 0.3297
H -1.3790 0.4223 2.3501
H 0.2504 -0.2001 2.1348
H 0.8688 -1.8912 0.6769
H -0.5061 -3.5116 -0.4313
H 0.9715 -3.2544 -1.3440
H -1.4852 -1.6639 -2.0739
H -2.3236 -3.9677 -1.7884
H -2.4798 -3.3354 -3.4183
H -1.6947 -5.6763 -3.4821
H -0.2972 -5.2600 -2.5067
H 0.3202 -5.2856 -4.9163
H -0.9454 -4.1174 -5.2592
H 1.4860 -3.6656 -3.4752
H 1.2491 -2.9711 -5.0635
H -0.6956 -1.7125 -4.2755
H 2.0213 -1.4602 -3.0436
H 1.1730 -0.3890 -4.1322
H -0.2868 0.2136 -1.9950
H 1.3564 0.8281 -2.1626
H 0.8894 3.3997 1.6465
H 1.8678 2.1564 3.4108

C=C[C@H]1C[C@H]2CO[C@@H](CS[C@H]3C[C@@H]4CCCC[C@H]4CCO3)[C@@H]2N1, C19H31NO2S:

Rotational constants (GHz): 0.426, 0.121, 0.113

54
C=C[C@H]1C[C@H]2CO[C@@H](CS[C@H]3C[C@@H]4CCCC[C@H]4CCO3)[C@@H]2N1
C 2.1849 3.4236 4.2494
C 3.2194 2.6298 3.9840
C 3.8182 2.4151 2.6246
C 3.8227 0.8774 2.2580
C 3.3207 0.9025 0.8280
C 2.4681 -0.1057 0.1000
O 1.7653 0.7068 -0.8720
C 1.8125 2.1052 -0.5049
C 0.4534 2.7433 -0.7167
S -0.8972 2.0531 0.2603
C -1.3766 0.6619 -0.7967
C -2.5872 -0.0039 -0.1566
C -2.8459 -1.4697 -0.5656
C -2.4296 -2.4317 0.5489
C -2.8241 -3.8695 0.2339
C -2.2627 -4.3146 -1.1105
C -2.6428 -3.3366 -2.2157
C -2.1981 -1.9110 -1.8867
C -2.4716 -0.9581 -3.0508
C -1.5194 0.2243 -3.1217
O -1.6875 1.1709 -2.0797
C 2.3411 2.0561 0.9052
N 3.0653 3.1340 1.5572
H 1.7966 3.5082 5.2537
H 1.7173 3.9968 3.4623
H 3.6819 2.0595 4.7837
H 4.8441 2.7896 2.6355
H 3.1213 0.3456 2.9030
H 4.8090 0.4355 2.3839
H 4.1343 1.2092 0.1607
H 3.0135 -0.8701 -0.4487
H 1.7451 -0.5827 0.7694
H 2.5326 2.6151 -1.1602
H 0.1568 2.6806 -1.7629
H 0.5176 3.7985 -0.4475
H -0.5171 -0.0062 -0.8716
H -2.4810 0.0371 0.9303
H -3.4411 0.6243 -0.4123
H -3.9285 -1.5817 -0.7004
H -1.3440 -2.3645 0.6874
H -2.8857 -2.1171 1.4900
H -2.4876 -4.5385 1.0274
H -3.9160 -3.9354 0.2053
H -2.6126 -5.3188 -1.3550
H -1.1716 -4.3660 -1.0451
H -3.7283 -3.3469 -2.3630
H -2.1925 -3.6465 -3.1613
H -1.1110 -1.9483 -1.7352
H -2.3640 -1.5087 -3.9902
H -3.5024 -0.5942 -3.0133
H -0.4836 -0.1380 -3.1212
H -1.6853 0.7862 -4.0397
H 1.5166 1.7598 1.5633
H 3.7368 3.5144 0.8996

C=C[C@H]1C[C@@H]2Cc3[nH]ncc3CC[C@H]2[C@H]1NC(=O)c1ccccc1, C20H23N3O:

Rotational constants (GHz): 0.352, 0.141, 0.121

47
C=C[C@H]1C[C@@H]2Cc3[nH]ncc3CC[C@H]2[C@H]1NC(=O)c1ccccc1
C -1.5893 1.1873 3.6873
C -1.0337 0.0414 3.2938
C -1.3485 -0.7228 2.0449
C -2.3137 -0.0717 1.0367
C -1.8077 -0.4725 -0.3687
C -2.9315 -0.9217 -1.2958
C -2.4618 -1.1489 -2.6924
N -3.1238 -0.6647 -3.7715
N -2.5339 -0.9555 -4.9430
C -1.4580 -1.6502 -4.5887
C -1.3529 -1.8070 -3.1900
C -0.2876 -2.5307 -2.4276
C 0.2822 -1.7587 -1.2376
C -0.7216 -1.5318 -0.1148
C -0.1040 -1.0670 1.2095
N 0.7258 0.1173 1.0466
C 2.0819 0.0198 0.9586
O 2.6624 -1.0510 0.8809
C 2.8231 1.3202 0.9609
C 4.1528 1.3057 1.3784
C 4.8871 2.4834 1.4088
C 4.3033 3.6807 1.0045
C 2.9837 3.6965 0.5676
C 2.2430 2.5198 0.5486
H -1.2883 1.6573 4.6122
H -2.3646 1.6783 3.1158
H -0.2710 -0.4065 3.9238
H -1.7663 -1.6874 2.3480
H -2.3218 1.0140 1.1357
H -3.3370 -0.4102 1.2047
H -1.3181 0.3902 -0.8296
H -3.7205 -0.1646 -1.3033
H -3.3800 -1.8350 -0.8908
H -3.9673 -0.1220 -3.7713
H -0.7863 -2.0155 -5.3481
H -0.6715 -3.4909 -2.0683
H 0.5244 -2.7682 -3.1161
H 0.6684 -0.7944 -1.5777
H 1.1319 -2.3108 -0.8331
H -1.2203 -2.4861 0.1039
H 0.5132 -1.8424 1.6633
H 0.3561 0.9912 1.3828
H 4.5898 0.3624 1.6727
H 5.9147 2.4690 1.7431
H 4.8773 4.5963 1.0222
H 2.5336 4.6207 0.2341
H 1.2263 2.5371 0.1794